**Computed conformers (gas phase, atoms numbered as in the SMILES, hydrogens last, machine-learned potential, ±0.1 kcal/mol)**

**C=C[C@@H](S/C=C/NC(C)=O)[S@@](C)=O**

conformer,shape,relative energy (kcal/mol)
1,C1-C2-C3-S4 118°; C2-C3-S4-C5 50°; C3-S4-C5-C6 -119°; C5-C6-N7-C8 -179°; C6-N7-C8-C9 179°,0.00
2,C1-C2-C3-S4 152°; C2-C3-S4-C5 -167°; C3-S4-C5-C6 116°; C5-C6-N7-C8 178°; C6-N7-C8-C9 -179°,0.68
3,C1-C2-C3-S4 155°; C2-C3-S4-C5 -163°; C3-S4-C5-C6 -118°; C5-C6-N7-C8 180°; C6-N7-C8-C9 180°,0.78
4,C1-C2-C3-S4 123°; C2-C3-S4-C5 68°; C3-S4-C5-C6 95°; C5-C6-N7-C8 173°; C6-N7-C8-C9 2°,1.06
5,C1-C2-C3-S4 124°; C2-C3-S4-C5 64°; C3-S4-C5-C6 99°; C5-C6-N7-C8 2°; C6-N7-C8-C9 -178°,1.88

**C=C[C@@H](S/C=C\NC(C)=O)[S@](C)=O**

conformer,shape,relative energy (kcal/mol)
1,C1-C2-C3-S4 143°; C2-C3-S4-C5 -121°; C3-S4-C5-C6 -83°; C5-C6-N7-C8 -180°; C6-N7-C8-C9 -178°; hydrogen bond N7-H···O13 1.88 Å,0.00
2,C1-C2-C3-S4 133°; C2-C3-S4-C5 52°; C3-S4-C5-C6 99°; C5-C6-N7-C8 -179°; C6-N7-C8-C9 173°; hydrogen bond N7-H···O13 1.92 Å,1.81
3,C1-C2-C3-S4 116°; C2-C3-S4-C5 178°; C3-S4-C5-C6 -96°; C5-C6-N7-C8 178°; C6-N7-C8-C9 -172°; hydrogen bond N7-H···O13 2.11 Å,2.07
4,C1-C2-C3-S4 124°; C2-C3-S4-C5 53°; C3-S4-C5-C6 -97°; C5-C6-N7-C8 178°; C6-N7-C8-C9 -176°,5.38
5,C1-C2-C3-S4 147°; C2-C3-S4-C5 -134°; C3-S4-C5-C6 -99°; C5-C6-N7-C8 -171°; C6-N7-C8-C9 4°; hydrogen bond N7-H···O13 1.93 Å,5.58